**Electron affinities of radicals (computed, isolated molecules, 298.15 K, from a machine-learned potential, ±2 kJ/mol)**

radical: anion; electron affinity (kJ/mol)
CP(C)c1ccc([N]O)cc1N: CP(C)c1ccc([N-]O)cc1N; 148.0
CP(C)c1ccc(N[O])cc1N: CP(C)c1ccc(N[O-])cc1N; 124.1
CP(C)c1ccc(NO)cc1[NH]: CP(C)c1ccc(NO)cc1[NH-]; 195.1
CP(C)c1ccc([N+](=O)[O-])c([N]c2cc(C(C)(C)C)c(F)cn2)c1: CP(C)c1ccc([N+](=O)[O-])c([N-]c2cc(C(C)(C)C)c(F)cn2)c1; 274.5